## Calculated bonds broken and formed (gas phase, 298.15 K, bond dissociation enthalpies in kcal/mol, from a machine-learned potential, ±0.5 kcal/mol)

CC(Cl)CC[N+](=O)[O-] + S -> CS + O=[N+]([O-])CCCCl
Broken: C-C in CC(Cl)CC[N+](=O)[O-] 89.5, S-H in S 90.9
Formed: C-S in CS 74.4, C-H in O=[N+]([O-])CCCCl 98.0
ΔH = 180.4 - 172.4 = 8.0 kcal/mol

C=CCc1ccc(C#CC)[nH]1 + CCl -> CC#CC + C=CCc1ccc(Cl)[nH]1
Broken: C-C in C=CCc1ccc(C#CC)[nH]1 147.7, C-Cl in CCl 83.6
Formed: C-C in CC#CC 125.1, C-Cl in C=CCc1ccc(Cl)[nH]1 101.8
ΔH = 231.3 - 226.9 = 4.4 kcal/mol

c1ncc2c(n1)SC2 + Cl -> ClC1Sc2ncncc21 + [H][H]
Broken: C-H in c1ncc2c(n1)SC2 92.5, Cl-H in Cl 103.0
Formed: C-Cl in ClC1Sc2ncncc21 73.0, H-H in [H][H] 104.1
ΔH = 195.5 - 177.1 = 18.4 kcal/mol